**Conformers, calculated (isolated molecules, atoms numbered as in the SMILES, hydrogens last, ±0.1 kcal/mol)**

**COC(=O)c1cc(Cc2ccccc2)ccn1**

conformer,shape,ΔE (kcal/mol)
1,C1-O2-C3-O4 0°; O2-C3-C5-C6 178°; C6-C7-C8-C9 163°; C7-C8-C9-C10 -81°,0.00
2,C1-O2-C3-O4 0°; O2-C3-C5-C6 -175°; C6-C7-C8-C9 -125°; C7-C8-C9-C10 -119°,0.05
3,C1-O2-C3-O4 0°; O2-C3-C5-C6 178°; C6-C7-C8-C9 111°; C7-C8-C9-C10 108°,0.10
4,C1-O2-C3-O4 0°; O2-C3-C5-C6 -178°; C6-C7-C8-C9 51°; C7-C8-C9-C10 65°,0.25
5,C1-O2-C3-O4 0°; O2-C3-C5-C6 178°; C6-C7-C8-C9 97°; C7-C8-C9-C10 -80°,0.25

**COC(=O)c1cc(F)ccn1**

conformer,shape,ΔE (kcal/mol)
1,C1-O2-C3-O4 0°; O2-C3-C5-C6 180°,0.00
2,C1-O2-C3-O4 0°; O2-C3-C5-C6 0°,1.31
3,C1-O2-C3-O4 -165°; O2-C3-C5-C6 -148°,7.58

17
COC(=O)c1cc(F)ccn1 conformer 1, 0.00 kcal/mol
C 0.4424 1.4338 -3.0789
O 0.5354 1.1567 -1.6767
C -0.1844 0.1127 -1.2823
O -0.8643 -0.5642 -2.0156
C -0.0744 -0.1542 0.1904
C -0.8042 -1.2274 0.6927
C -0.7001 -1.4673 2.0473
F -1.3750 -2.4819 2.5897
C 0.0934 -0.6721 2.8511
C 0.7754 0.3696 2.2319
N 0.7042 0.6380 0.9285
H 1.0703 2.3013 -3.2424
H 0.7985 0.5839 -3.6548
H -0.5878 1.6439 -3.3529
H -1.4165 -1.8334 0.0441
H 0.1758 -0.8592 3.9105
H 1.4114 1.0199 2.8173

17
COC(=O)c1cc(F)ccn1 conformer 2, 1.31 kcal/mol
C -2.6720 1.1085 -1.6880
O -1.4262 0.5530 -1.2520
C -1.2345 0.6165 0.0772
O -2.0222 1.0933 0.8452
C 0.0874 0.0144 0.4631
C 0.9347 -0.5164 -0.5056
C 2.1289 -1.0506 -0.0627
F 2.9787 -1.5738 -0.9487
C 2.4551 -1.0520 1.2778
C 1.5263 -0.4928 2.1504
N 0.3648 0.0326 1.7680
H -2.6813 0.9903 -2.7650
H -2.7320 2.1578 -1.4126
H -3.5006 0.5729 -1.2330
H 0.6743 -0.5139 -1.5510
H 3.3870 -1.4704 1.6247
H 1.7317 -0.4694 3.2120

17
COC(=O)c1cc(F)ccn1 conformer 3, 7.58 kcal/mol
C 0.9546 0.5924 2.4557
O -0.4664 0.4156 2.5177
C -1.2109 0.2781 1.4173
O -2.4062 0.3983 1.4810
C -0.5601 -0.0521 0.0986
C -1.1567 0.4653 -1.0480
C -0.5986 0.1015 -2.2557
F -1.1151 0.5765 -3.3888
C 0.4829 -0.7578 -2.3110
C 0.9796 -1.2252 -1.1013
N 0.4866 -0.8793 0.0899
H 1.4542 -0.3677 2.3979
H 1.2124 1.1075 3.3749
H 1.2384 1.2044 1.6033
H -2.0243 1.1032 -0.9861
H 0.9129 -1.0508 -3.2561
H 1.8168 -1.9097 -1.0894

**COC(=O)c1cc(N(C)C)ccn1**

conformer,shape,ΔE (kcal/mol)
1,C1-O2-C3-O4 0°; O2-C3-C5-C6 -180°; C6-C7-N8-C9 -166°,0.00
2,C1-O2-C3-O4 0°; O2-C3-C5-C6 0°; C6-C7-N8-C9 167°,1.66